## Computed electron affinities of radicals (gas phase, 298.15 K, from a machine-learned potential, ±0.6 kcal/mol)

| radical | anion | electron affinity (kcal/mol) |
| --- | --- | --- |
| COC1CCCC[N]1 | COC1CCCC[N-]1 | 25.5 |
| [CH2]S(=O)(=O)C1CCCC(C(=O)O)N1 | [CH2-]S(=O)(=O)C1CCCC(C(=O)O)N1 | 61.7 |
| CS(=O)(=O)[C]1CCCC(C(=O)O)N1 | CS(=O)(=O)[C-]1CCCC(C(=O)O)N1 | 43.5 |
| CS(=O)(=O)C1CCCC(C([O])=O)N1 | CS(=O)(=O)C1CCCC(C(=O)[O-])N1 | 90.6 |
| CS(=O)(=O)C1CCCC(C(=O)O)[N]1 | CS(=O)(=O)C1CCCC(C(=O)O)[N-]1 | 64.8 |